## Bond lengths and angles of CNc1cnccc1S(C)(=O)=O, calculated (gas phase, atoms numbered as in the SMILES, hydrogens last)

bond: length (Å)
- C1-N2: 1.448
- N2-C3: 1.373
- C3:C4: 1.409
- C4:N5: 1.328
- N5:C6: 1.336
- C6:C7: 1.386
- C7:C8: 1.388
- C8-S9: 1.761
- S9-C10: 1.764
- S9=O11: 1.431
- S9=O12: 1.440
- C8:C3: 1.407
- C1-H13: 1.089
- C1-H14: 1.086
- C1-H15: 1.093
- N2-H16: 1.009
- C4-H17: 1.081
- C6-H18: 1.081
- C7-H19: 1.080
- C10-H20: 1.086
- C10-H21: 1.088
- C10-H22: 1.088

angle: value (degrees)
- C1-N2-C3: 120.3
- N2-C3-C4: 122.1
- N2-C3-C8: 122.3
- C4-C3-C8: 115.6
- C3-C4-N5: 124.4
- C4-N5-C6: 118.6
- N5-C6-C7: 122.5
- C6-C7-C8: 118.8
- C7-C8-S9: 118.3
- C7-C8-C3: 120.2
- S9-C8-C3: 121.5
- C8-S9-C10: 103.0
- C8-S9-O11: 108.6
- C8-S9-O12: 108.2